Electron affinities of radicals (calculated, gas phase, 298.15 K, ±0.5 kcal/mol)

radical	anion	electron affinity (kcal/mol)
[CH2]C(=O)c1ncccc1C=C	C=Cc1cccnc1C([CH2-])=O	47.9